Molecules relaxed and distorted: calculated positions (Å); atoms in the order of the SMILES, hydrogens last

CO[C@@](O)(C[S@@](C)=O)c1ccccc1:

0.533 eV higher:
{"atoms": ["C", "O", "C", "O", "C", "S", "C", "O", "C", "C", "C", "C", "C", "C", "H", "H", "H", "H", "H", "H", "H", "H", "H", "H", "H", "H", "H", "H"],
 "positions": [[-1.059, -2.474, 0.702], [-0.027, -1.775, -0.025], [0.203, -0.483, 0.43], [0.465, -0.389, 1.775], [1.432, -0.036, -0.394], [2.787, -1.291, -0.196], [4.11, -0.148, -0.769], [2.965, -1.322, 1.28], [-0.933, 0.421, 0.056], [-1.622, 0.28, -1.125], [-2.7, 1.134, -1.448], [-3.062, 2.176, -0.584], [-2.408, 2.296, 0.624], [-1.38, 1.478, 0.997], [-1.151, -3.427, 0.307], [-0.832, -2.56, 1.79], [-2.036, -1.943, 0.593], [1.319, -0.808, 1.924], [1.767, 0.926, -0.056], [1.179, 0.008, -1.458], [4.995, -0.713, -0.708], [3.851, 0.054, -1.809], [4.098, 0.728, -0.17], [-1.391, -0.515, -1.759], [-3.211, 1.017, -2.391], [-3.896, 2.78, -0.814], [-2.731, 3.088, 1.315], [-0.817, 1.513, 1.921]]}

Relaxed:
{"atoms": ["C", "O", "C", "O", "C", "S", "C", "O", "C", "C", "C", "C", "C", "C", "H", "H", "H", "H", "H", "H", "H", "H", "H", "H", "H", "H", "H", "H"],
 "positions": [[-1.072, -2.462, 0.705], [-0.037, -1.8, -0.01], [0.206, -0.475, 0.415], [0.463, -0.398, 1.781], [1.43, -0.042, -0.398], [2.771, -1.237, -0.173], [4.076, -0.167, -0.782], [2.98, -1.337, 1.305], [-0.966, 0.437, 0.096], [-1.64, 0.282, -1.115], [-2.691, 1.127, -1.447], [-3.076, 2.137, -0.57], [-2.405, 2.294, 0.637], [-1.352, 1.447, 0.971], [-1.159, -3.448, 0.262], [-0.82, -2.549, 1.76], [-2.02, -1.932, 0.605], [1.343, -0.79, 1.925], [1.766, 0.936, -0.053], [1.196, -0.012, -1.463], [5.005, -0.725, -0.704], [3.877, 0.083, -1.822], [4.118, 0.725, -0.161], [-1.347, -0.515, -1.786], [-3.213, 0.994, -2.384], [-3.895, 2.795, -0.826], [-2.704, 3.074, 1.323], [-0.832, 1.556, 1.91]]}

CCCc1cccc(P(=O)(OC)OC)c1:

2.120 eV higher:
{"atoms": ["C", "C", "C", "C", "C", "C", "C", "C", "P", "O", "O", "C", "O", "C", "C", "H", "H", "H", "H", "H", "H", "H", "H", "H", "H", "H", "H", "H", "H", "H", "H", "H"],
 "positions": [[-4.858, 1.091, -0.14], [-3.336, 1.147, -0.521], [-2.429, 1.315, 0.688], [-0.986, 1.278, 0.281], [-0.345, 2.454, -0.137], [1.039, 2.308, -0.511], [1.668, 1.18, -0.571], [1.082, -0.079, -0.169], [1.82, -1.593, -0.009], [0.946, -2.674, 0.421], [3.142, -1.408, 0.782], [2.97, -1.483, 2.22], [2.406, -1.684, -1.471], [3.11, -2.882, -1.894], [-0.351, 0.061, 0.238], [-5.075, 2.148, 0.234], [-5.1, 0.446, 0.611], [-5.511, 0.922, -1.02], [-3.204, 0.079, -0.878], [-3.21, 1.789, -1.335], [-2.644, 2.342, 1.074], [-2.669, 0.596, 1.454], [-0.801, 3.342, -0.152], [1.592, 3.253, -0.887], [2.761, 1.062, -0.829], [2.44, -0.486, 2.581], [2.375, -2.334, 2.556], [4.013, -1.392, 2.666], [3.391, -2.919, -2.913], [4.05, -3.046, -1.257], [2.51, -3.815, -1.6], [-0.804, -0.836, 0.501]]}

Relaxed:
{"atoms": ["C", "C", "C", "C", "C", "C", "C", "C", "P", "O", "O", "C", "O", "C", "C", "H", "H", "H", "H", "H", "H", "H", "H", "H", "H", "H", "H", "H", "H", "H", "H", "H"],
 "positions": [[-4.845, 1.129, -0.145], [-3.377, 1.07, -0.536], [-2.453, 1.345, 0.651], [-1.002, 1.278, 0.268], [-0.315, 2.416, -0.15], [1.017, 2.347, -0.552], [1.684, 1.131, -0.54], [1.008, -0.02, -0.129], [1.82, -1.604, -0.065], [0.962, -2.697, 0.393], [3.134, -1.407, 0.811], [2.988, -1.437, 2.235], [2.449, -1.733, -1.502], [3.141, -2.948, -1.829], [-0.324, 0.059, 0.27], [-5.102, 2.111, 0.255], [-5.073, 0.389, 0.622], [-5.492, 0.936, -1.0], [-3.137, 0.089, -0.95], [-3.168, 1.797, -1.323], [-2.68, 2.332, 1.061], [-2.658, 0.617, 1.439], [-0.827, 3.371, -0.156], [1.531, 3.243, -0.87], [2.719, 1.07, -0.849], [2.428, -0.564, 2.575], [2.475, -2.344, 2.542], [3.99, -1.409, 2.65], [3.368, -2.897, -2.888], [4.062, -3.018, -1.253], [2.506, -3.806, -1.621], [-0.827, -0.847, 0.587]]}

CC(C)(C)C(=N)CCC(=O)O:

0.517 eV higher:
{"atoms": ["C", "C", "C", "C", "C", "N", "C", "C", "C", "O", "O", "H", "H", "H", "H", "H", "H", "H", "H", "H", "H", "H", "H", "H", "H", "H"],
 "positions": [[-0.007, 2.406, -0.841], [0.487, 0.962, -0.812], [1.997, 0.965, -0.543], [0.209, 0.316, -2.173], [-0.203, 0.159, 0.287], [-0.931, 0.663, 1.206], [-0.002, -1.338, 0.284], [-0.237, -2.041, 1.625], [-1.689, -2.389, 1.909], [-2.079, -3.526, 1.967], [-2.514, -1.356, 2.091], [-1.084, 2.458, -1.005], [0.236, 2.937, 0.081], [0.483, 2.936, -1.656], [2.219, 1.416, 0.424], [2.417, -0.039, -0.559], [2.499, 1.549, -1.316], [0.686, 0.903, -2.957], [-0.861, 0.279, -2.381], [0.604, -0.697, -2.23], [-1.023, 1.671, 1.118], [-0.786, -1.851, -0.636], [1.014, -1.552, -0.048], [0.144, -1.414, 2.434], [0.302, -2.983, 1.635], [-2.012, -0.521, 1.943]]}

Relaxed:
{"atoms": ["C", "C", "C", "C", "C", "N", "C", "C", "C", "O", "O", "H", "H", "H", "H", "H", "H", "H", "H", "H", "H", "H", "H", "H", "H", "H"],
 "positions": [[-0.007, 2.406, -0.841], [0.487, 0.962, -0.812], [1.997, 0.965, -0.543], [0.209, 0.316, -2.173], [-0.203, 0.159, 0.287], [-0.931, 0.663, 1.206], [-0.002, -1.338, 0.284], [-0.237, -2.041, 1.625], [-1.689, -2.389, 1.909], [-2.079, -3.526, 1.967], [-2.514, -1.356, 2.091], [-1.084, 2.458, -1.005], [0.236, 2.937, 0.081], [0.483, 2.936, -1.656], [2.219, 1.416, 0.424], [2.417, -0.039, -0.559], [2.499, 1.549, -1.316], [0.686, 0.903, -2.957], [-0.861, 0.279, -2.381], [0.604, -0.697, -2.23], [-1.023, 1.671, 1.118], [-0.655, -1.765, -0.483], [1.014, -1.552, -0.048], [0.144, -1.414, 2.434], [0.302, -2.983, 1.635], [-2.012, -0.521, 1.943]]}

N#CC[C@@H]1NC(=O)[C@H]1CCl:

4.544 eV higher:
{"atoms": ["N", "C", "C", "C", "N", "C", "O", "C", "C", "Cl", "H", "H", "H", "H", "H", "H", "H"],
 "positions": [[-0.58, -1.267, -3.753], [-0.794, -0.696, -2.825], [-1.03, -0.053, -1.322], [0.111, -0.064, -0.535], [0.553, -1.257, -0.054], [0.511, -1.031, 1.136], [0.913, -1.776, 2.049], [-0.073, 0.197, 0.978], [0.592, 1.376, 1.673], [-0.183, 2.896, 1.044], [-1.787, -0.69, -0.832], [-1.429, 0.8, -1.406], [0.802, 0.549, -0.887], [1.292, -1.999, -0.633], [-1.157, 0.194, 1.297], [1.682, 1.41, 1.318], [0.399, 1.475, 2.567]]}

Relaxed:
{"atoms": ["N", "C", "C", "C", "N", "C", "O", "C", "C", "Cl", "H", "H", "H", "H", "H", "H", "H"],
 "positions": [[-0.489, -1.175, -3.687], [-0.791, -0.699, -2.678], [-1.109, -0.119, -1.375], [0.132, -0.049, -0.499], [0.682, -1.347, -0.109], [0.568, -1.14, 1.24], [0.904, -1.769, 2.204], [-0.114, 0.226, 1.004], [0.612, 1.398, 1.604], [-0.068, 2.927, 0.974], [-1.869, -0.736, -0.894], [-1.516, 0.882, -1.515], [0.873, 0.618, -0.941], [1.175, -2.051, -0.635], [-1.168, 0.232, 1.279], [1.668, 1.39, 1.345], [0.507, 1.415, 2.684]]}

COCC=C=CN:

Relaxed:
{"atoms": ["C", "O", "C", "C", "C", "C", "N", "H", "H", "H", "H", "H", "H", "H", "H", "H"],
 "positions": [[2.256, -0.403, 0.614], [1.477, -0.807, 1.718], [0.182, -0.244, 1.695], [-0.683, -0.826, 0.607], [-1.293, -0.101, -0.298], [-1.886, 0.693, -1.158], [-1.319, 1.179, -2.352], [3.243, -0.835, 0.746], [2.341, 0.688, 0.573], [1.833, -0.755, -0.331], [-0.249, -0.472, 2.67], [0.235, 0.844, 1.58], [-0.79, -1.907, 0.611], [-2.872, 1.078, -0.934], [-1.981, 1.201, -3.112], [-0.495, 0.668, -2.627]]}

0.225 eV higher:
{"atoms": ["C", "O", "C", "C", "C", "C", "N", "H", "H", "H", "H", "H", "H", "H", "H", "H"],
 "positions": [[2.242, -0.401, 0.625], [1.485, -0.8, 1.704], [0.152, -0.267, 1.713], [-0.693, -0.878, 0.598], [-1.315, -0.102, -0.317], [-1.887, 0.677, -1.15], [-1.298, 1.195, -2.366], [3.244, -0.836, 0.762], [2.307, 0.678, 0.548], [1.819, -0.729, -0.325], [-0.282, -0.473, 2.697], [0.212, 0.831, 1.575], [-0.793, -1.911, 0.619], [-2.852, 1.104, -0.944], [-1.981, 1.185, -3.107], [-0.484, 0.657, -2.628]]}

C=C(/C=C\CC#N)C(N)=O:

6.997 eV higher:
{"atoms": ["C", "C", "C", "C", "C", "C", "N", "C", "N", "O", "H", "H", "H", "H", "H", "H", "H", "H"],
 "positions": [[1.952, 1.731, -0.507], [0.887, 1.019, -0.121], [-0.311, 0.907, -0.978], [-1.0, -0.21, -1.24], [-0.657, -1.589, -0.743], [-1.434, -1.985, -0.042], [-2.51, -2.443, 0.901], [0.948, 0.394, 1.249], [-0.252, 0.17, 1.837], [2.004, 0.134, 1.793], [2.816, 1.792, 0.137], [1.969, 2.241, -1.46], [-0.631, 1.817, -1.469], [-1.863, -0.147, -1.89], [0.306, -1.611, -0.236], [-0.596, -2.276, -1.588], [-0.265, -0.238, 2.754], [-1.117, 0.402, 1.388]]}

Relaxed:
{"atoms": ["C", "C", "C", "C", "C", "C", "N", "C", "N", "O", "H", "H", "H", "H", "H", "H", "H", "H"],
 "positions": [[1.952, 1.731, -0.507], [0.887, 1.019, -0.121], [-0.311, 0.907, -0.978], [-1.0, -0.21, -1.24], [-0.657, -1.589, -0.743], [-1.683, -2.091, 0.175], [-2.51, -2.443, 0.901], [0.948, 0.394, 1.249], [-0.252, 0.17, 1.837], [2.004, 0.134, 1.793], [2.816, 1.792, 0.137], [1.969, 2.241, -1.46], [-0.631, 1.817, -1.469], [-1.863, -0.147, -1.89], [0.306, -1.611, -0.236], [-0.596, -2.276, -1.588], [-0.265, -0.238, 2.754], [-1.117, 0.402, 1.388]]}